# Reaction thermochemistry (computed, isolated molecules, 298.15 K, ±0.8 kcal/mol)

reaction: type, reaction enthalpy (kcal/mol), Gibbs energy of reaction (kcal/mol)
- Cc1ccc(-c2cc(CN)no2)cc1 + ClCl ⇌ Cc1ccc(-c2cc(C(N)Cl)no2)cc1 + Cl: chlorination of a saturated carbon, -32.6, -31.5
- Cc1ccc(-c2cc(CN)no2)cc1 + O[N+](=O)[O-] ⇌ Cc1ccc(-c2cc(CN)no2)c([N+](=O)[O-])c1 + O: nitration of the aromatic ring with nitric acid, -24.1, -22.6
- Cc1ccc(-c2cc(CN)no2)cc1 + ClCl ⇌ NCc1cc(-c2ccc(CCl)cc2)on1 + Cl: chlorination of a saturated carbon, -26.9, -25.7
- Cc1ccc(-c2cc(CN)no2)cc1 + O[N+](=O)[O-] ⇌ Cc1ccc(-c2cc(CN)no2)cc1[N+](=O)[O-] + O: nitration of the aromatic ring with nitric acid, -28.0, -25.7
- Cc1ccc(-c2cc(CN)no2)cc1 + ClCl ⇌ Cc1ccc(-c2onc(CN)c2Cl)cc1 + Cl: chlorination of the aromatic ring, -25.6, -24.7
- Cc1ccc(-c2cc(CN)no2)cc1 + ClCl ⇌ Cc1ccc(-c2cc(CN)no2)cc1Cl + Cl: chlorination of the aromatic ring, -29.9, -28.7
- Cc1ccc(-c2cc(CN)no2)cc1 + C ⇌ CN + Cc1ccc(-c2cc(C)no2)cc1: exchange of groups with methane, 3.5, 1.5